Computed electron affinities of radicals (isolated molecules, 298.15 K, ±0.5 kcal/mol)

{"radical": "COCCC([NH])O", "anion": "COCCC([NH-])O", "electron_affinity_kcal_per_mol": 32.5}
{"radical": "COCC(C)([NH])O", "anion": "COCC(C)([NH-])O", "electron_affinity_kcal_per_mol": 34.7}
{"radical": "COCCC([NH])(O)C1CO1", "anion": "COCCC([NH-])(O)C1CO1", "electron_affinity_kcal_per_mol": 37.7}
{"radical": "COCC([NH])(O)Cc1ccco1", "anion": "COCC([NH-])(O)Cc1ccco1", "electron_affinity_kcal_per_mol": 37.9}
{"radical": "COCCC([NH])(O)CO", "anion": "COCCC([NH-])(O)CO", "electron_affinity_kcal_per_mol": 39.7}
{"radical": "COCCC([NH])(O)c1ccc(C#N)cc1", "anion": "COCCC([NH-])(O)c1ccc(C#N)cc1", "electron_affinity_kcal_per_mol": 46.5}
{"radical": "COCCC(N)[O]", "anion": "COCCC(N)[O-]", "electron_affinity_kcal_per_mol": 49.7}
{"radical": "COCC(C)(N)[O]", "anion": "COCC(C)(N)[O-]", "electron_affinity_kcal_per_mol": 51.9}
{"radical": "COCCC(N)([O])C1CO1", "anion": "COCCC(N)([O-])C1CO1", "electron_affinity_kcal_per_mol": 57.4}
{"radical": "COCC(N)([O])Cc1ccco1", "anion": "COCC(N)([O-])Cc1ccco1", "electron_affinity_kcal_per_mol": 58.9}
{"radical": "COCCC(N)(O)C[O]", "anion": "COCCC(N)(O)C[O-]", "electron_affinity_kcal_per_mol": 60.1}
{"radical": "COCCC(N)([O])CO", "anion": "COCCC(N)([O-])CO", "electron_affinity_kcal_per_mol": 64.0}
{"radical": "COCCC(N)([O])c1ccc(C#N)cc1", "anion": "COCCC(N)([O-])c1ccc(C#N)cc1", "electron_affinity_kcal_per_mol": 69.0}